Heats of reaction, calculated (gas phase, 298.15 K, machine-learned potential, ±0.02 eV)

reaction: reaction enthalpy (eV) | Gibbs energy of reaction (eV) | log10 K
CC(=O)OC=CN=[N+]=[N-] + [H][H] = CC(=O)OCCN=[N+]=[N-]: -1.241 | -0.837 | 14.1
COC(C)(N)O + ClCl = CC(N)(O)OCCl + Cl: -1.381 | -1.356 | 22.9
CN(C)COS(C)(=O)=O + ClCl = CN(C)COS(=O)(=O)CCl + Cl: -1.011 | -0.976 | 16.5